# Calculated binding of pairs of molecules (isolated molecules, best geometry found, against the relaxed molecules far apart, ±0.4 kJ/mol)

pair: binding energy (kJ/mol)
- C (methane) with O=c1cc[nH]c(=O)[nH]1 (uracil): 8
- N=CCC1CC1 with N (ammonia): 15
- O=CCl with Cl (hydrogen chloride): 15
- CP(C)C(Cl)Cl with ClC(Cl)Cl (chloroform): 20
- CP(C)/C=C/Br with c1cc[nH]c1 (pyrrole): 25
- CSSCN with CO (methanol): 26
- N/C=C/C=C/N with CC(N)=O (acetamide): 33
- N#CCCl with CC(=O)O (acetic acid): 36
- N#CCC[P@@H]O with Nc1ccccc1 (aniline): 37
- C1CCOC1 (tetrahydrofuran) with OO (hydrogen peroxide): 38
- CC(C)CC=O with O=c1cc[nH]c(=O)[nH]1 (uracil): 46
- c1cc[nH+]cc1 (pyridinium) with CC=O (acetaldehyde): 81